Proton affinities of C[Si](C)(C)Cc1cccc(Oc2ccccc2)c1 (computed, gas phase, 298.15 K, machine-learned potential, ±3 kJ/mol)

| ion formed | atom | proton affinity (kJ/mol) |
| --- | --- | --- |
| C[Si](C)(C)Cc1cccc([OH+]c2ccccc2)c1 | O | 799 |